## Electron affinities of radicals, calculated (isolated molecules, 298.15 K, from a machine-learned potential, ±1.8 kJ/mol)

radical: anion; electron affinity (kJ/mol)
CCC(C)([O])O: CCC(C)([O-])O; 237